Distorted molecules, calculated positions (Å) and forces (eV/Å, ±0.009). Atoms in the order of the SMILES, hydrogens last

C=C[C@H](CF)C[C@H](N)C=C:

Energy above the relaxed shape: 7.471 eV

atom x y z Fx Fy Fz
C1 -0.046 -0.834 -2.941 -3.735 1.997 5.617
C2 0.233 0.214 -2.095 -1.699 -1.067 0.550
C3 -0.671 0.593 -0.821 0.361 1.077 -6.301
C4 -1.017 2.054 -1.114 -14.606 -6.297 0.585
F5 -0.380 3.047 -0.972 7.901 7.383 0.328
C6 0.116 0.490 0.346 -2.133 1.239 4.822
C7 0.357 -0.944 0.589 -6.188 8.430 16.160
N8 -0.795 -1.619 0.992 0.610 -6.180 -5.890
C9 1.294 -1.081 1.828 0.764 0.810 2.578
C10 1.650 -0.102 2.738 -0.352 0.395 -0.964
H11 -1.051 -1.411 -2.618 2.779 0.836 -1.488
H12 0.645 -0.926 -3.657 1.734 -1.327 -3.174
H13 1.034 0.927 -2.235 0.432 -0.270 -0.309
H14 -1.551 -0.123 -0.982 0.873 1.534 1.019
H15 -2.045 2.376 -0.168 1.923 -1.598 -1.578
H16 -1.888 2.160 -1.959 2.693 -0.474 0.960
H17 0.963 1.163 0.440 0.319 -0.289 -0.574
H18 -0.629 0.973 1.287 1.958 -1.531 -2.227
H19 0.849 -1.329 0.026 9.082 -8.237 -12.992
H20 -0.585 -2.695 0.984 -0.843 2.789 0.083
H21 -1.233 -1.422 1.778 -1.824 1.683 4.510
H22 1.479 -2.142 2.172 0.180 1.120 -0.788
H23 2.330 -0.252 3.606 -0.842 -0.349 -0.716
H24 1.308 0.986 2.649 0.615 -1.675 -0.212

O=C(O)CCC(=O)O/N=C/B(O)O:

Energy above the relaxed shape: 7.578 eV

atom x y z Fx Fy Fz
O1 0.468 -3.443 1.092 3.369 -17.723 6.568
C2 0.441 -2.446 0.738 -6.316 15.352 -5.332
O3 -0.458 -2.226 -0.351 1.190 1.989 -0.758
C4 0.495 -1.198 1.519 2.597 3.943 -1.095
C5 1.690 -0.323 0.891 3.865 -6.848 5.663
C6 1.779 0.986 1.302 6.303 -1.074 6.752
O7 2.516 1.407 2.241 -1.561 -1.165 -2.562
O8 0.964 1.778 0.876 -6.229 10.003 -3.402
N9 0.056 1.481 -0.126 6.842 -12.513 4.290
C10 -0.808 1.990 -0.706 -3.099 10.819 -1.434
B11 -1.851 1.436 -1.618 -2.979 -4.637 -4.968
O12 -2.636 2.236 -2.422 -0.973 -1.350 -0.680
O13 -1.981 -0.054 -1.954 0.913 4.505 1.965
H14 -0.537 -3.068 -0.778 -0.222 -0.737 -0.407
H15 0.918 -1.315 2.464 -0.311 -0.859 1.855
H16 -0.355 -0.483 1.496 0.049 -1.376 -0.096
H17 1.588 -0.456 -0.040 -0.506 -0.472 -7.195
H18 2.828 -1.016 1.214 -3.428 2.422 -0.921
H19 -0.650 3.131 -0.578 -1.706 -0.418 -0.500
H20 -3.252 1.729 -3.095 2.149 1.260 2.371
H21 -1.331 -0.378 -1.319 0.052 -1.122 -0.115

C#CNC(=S)Nc1ccc(C)cc1:

Energy above the relaxed shape: 8.406 eV

atom x y z Fx Fy Fz
C1 0.915 0.622 -4.662 2.049 -1.206 -1.658
C2 -0.072 1.142 -4.257 -5.320 1.792 5.698
N3 -1.229 1.468 -3.268 -1.660 4.783 -9.194
C4 -1.397 1.477 -1.888 4.019 -3.223 -5.034
S5 -2.744 1.926 -1.312 -3.942 2.165 2.685
N6 -0.482 0.580 -1.600 5.467 -5.259 7.647
C7 -0.254 -0.009 -0.204 0.759 0.619 3.015
C8 1.094 -0.623 0.137 -7.196 5.099 -11.118
C9 1.331 -0.969 1.281 7.567 -3.873 7.411
C10 0.543 -0.793 2.274 -7.535 -1.914 8.580
C11 0.856 -1.529 3.624 2.848 8.188 3.282
C12 -0.895 -0.421 2.229 5.332 1.297 -3.904
C13 -1.102 0.212 0.998 1.196 -1.690 -2.964
H14 1.640 0.134 -5.272 0.088 0.156 0.179
H15 -2.025 2.259 -3.840 3.278 -3.186 2.474
H16 0.412 0.100 -2.047 -3.048 2.463 -0.465
H17 1.643 -0.457 -0.699 2.749 -0.565 -2.019
H18 2.269 -1.384 1.794 -0.502 0.534 -2.159
H19 1.980 -1.323 4.159 -2.542 -1.410 -2.256
H20 0.356 -0.831 4.503 0.462 -1.871 -2.076
H21 0.431 -2.426 3.655 -1.078 -3.944 0.351
H22 -1.555 -0.284 3.014 -0.826 -0.007 1.534
H23 -1.925 0.778 0.764 -2.162 1.055 -0.008

CN(C)CC(=O)OC(=O)CC(C)(C)C:

Energy above the relaxed shape: 0.428 eV

atom x y z Fx Fy Fz
C1 -1.089 0.870 -2.601 0.699 0.637 1.607
N2 -1.224 1.102 -1.129 0.392 -0.191 -1.109
C3 -0.887 2.482 -0.779 -1.058 0.175 -0.517
C4 -2.556 0.763 -0.707 -0.038 -1.253 0.211
C5 -2.633 0.503 0.807 2.110 -0.775 -3.495
O6 -3.465 0.902 1.496 -2.490 1.120 2.477
O7 -1.567 -0.209 1.318 -0.337 1.200 1.466
C8 -1.013 -1.233 0.695 2.167 -1.162 0.505
O9 -1.489 -1.805 -0.228 -0.776 -0.612 -1.244
C10 0.281 -1.701 1.381 0.128 1.427 -0.732
C11 1.620 -0.987 0.899 -2.046 -0.090 -0.379
C12 1.532 0.503 1.278 1.810 -0.423 -1.930
C13 1.726 -1.139 -0.625 -0.088 -0.267 -0.275
C14 2.777 -1.669 1.586 -0.008 0.319 -0.257
H15 -1.745 1.505 -3.171 -0.490 0.302 -0.346
H16 -0.066 1.109 -2.866 0.199 0.089 -0.136
H17 -1.250 -0.162 -2.827 -0.280 -0.624 -0.027
H18 -1.012 2.627 0.299 0.222 -0.004 -0.168
H19 -1.575 3.206 -1.294 0.399 -0.372 0.338
H20 0.122 2.712 -1.100 0.180 -0.050 0.167
H21 -2.859 -0.196 -1.193 0.236 0.765 0.367
H22 -3.288 1.516 -0.956 -0.448 0.448 0.025
H23 0.349 -2.741 1.179 0.109 -0.935 -0.201
H24 0.157 -1.551 2.436 0.052 0.094 0.636
H25 0.749 1.010 0.740 -0.447 0.012 0.078
H26 2.485 0.986 0.928 -0.670 -0.285 0.502
H27 1.452 0.597 2.321 -0.231 0.384 1.336
H28 2.659 -0.687 -0.973 -0.079 -0.001 -0.032
H29 1.717 -2.193 -0.960 0.126 0.340 0.387
H30 0.884 -0.670 -1.154 0.264 0.090 0.309
H31 2.681 -1.584 2.661 0.155 0.068 0.288
H32 3.697 -1.191 1.244 0.107 -0.164 0.220
H33 2.796 -2.720 1.328 0.130 -0.258 -0.074

COCC(=O)CC(=O)C=O:

Energy above the relaxed shape: 7.409 eV

atom x y z Fx Fy Fz
C1 2.086 0.746 -0.965 -2.868 -1.587 -2.908
O2 0.809 0.836 -0.300 1.288 -2.767 0.530
C3 1.108 0.331 1.033 -7.062 -0.193 -1.318
C4 -0.442 0.106 1.789 9.579 1.613 2.507
O5 -0.344 0.082 2.981 -1.047 -0.076 1.172
C6 -1.467 -0.069 0.989 -8.803 2.169 -9.189
C7 -1.169 -0.916 -0.316 1.038 -7.325 2.130
O8 -0.659 -2.112 0.028 -1.715 5.138 -2.343
C9 -1.674 -0.803 -1.841 -7.927 16.859 14.223
O10 -2.355 0.482 -1.875 3.268 -7.541 -1.372
H11 2.524 -0.270 -1.024 -0.115 0.378 1.040
H12 1.715 0.796 -2.038 1.347 1.249 0.902
H13 2.676 1.471 -0.488 1.394 0.982 -0.331
H14 1.480 1.169 1.399 2.084 3.090 3.009
H15 1.592 -0.568 1.215 1.226 -1.604 -0.533
H16 -1.976 0.894 0.302 2.310 -1.178 1.954
H17 -2.484 -0.163 1.402 0.574 -1.388 0.313
H18 -1.261 -1.318 -2.419 5.430 -7.819 -9.786

S[C@H]1N[C@H]1S:

Energy above the relaxed shape: 4.657 eV

atom x y z Fx Fy Fz
S1 0.128 -1.442 1.244 1.544 -5.752 2.117
C2 -0.446 -0.009 0.851 1.506 5.624 -4.912
N3 0.668 1.024 0.325 -24.050 8.582 1.386
C4 -0.258 0.130 -0.740 -3.668 8.146 6.056
S5 0.153 -0.974 -1.817 2.686 -1.392 -5.083
H6 0.533 -1.231 2.497 0.029 0.087 0.235
H7 -1.265 0.511 1.320 -0.072 -0.052 -0.065
H8 1.357 0.686 0.220 21.350 -11.050 -2.195
H9 -1.001 0.948 -1.139 1.321 -1.799 0.916
H10 0.539 0.123 -2.795 -0.648 -2.393 1.545

C#C[C@@H]1CC[C@@H](Cl)CC1:

Energy above the relaxed shape: 0.151 eV

atom x y z Fx Fy Fz
C1 -0.574 -2.774 0.991 -0.039 -0.066 0.003
C2 0.075 -1.759 0.932 0.038 0.060 0.001
C3 0.845 -0.514 0.842 -0.013 -0.002 -0.022
C4 0.010 0.684 1.319 -0.025 -0.005 -0.003
C5 -1.152 0.966 0.376 0.061 -0.056 0.036
C6 -0.693 1.161 -1.061 2.828 -0.482 2.220
Cl7 0.223 2.713 -1.203 0.021 0.028 -0.002
C8 0.173 0.007 -1.540 0.062 -0.011 0.069
C9 1.334 -0.272 -0.594 -0.006 -0.022 -0.016
H10 -1.133 -3.674 1.054 0.005 0.012 -0.002
H11 1.714 -0.615 1.494 0.006 -0.001 0.006
H12 0.662 1.558 1.365 0.007 0.007 0.000
H13 -0.364 0.497 2.325 -0.001 0.001 0.009
H14 -1.713 1.838 0.707 -0.006 0.022 0.003
H15 -1.836 0.112 0.382 0.011 0.014 -0.007
H16 -1.479 1.285 -1.666 -2.947 0.496 -2.287
H17 0.538 0.211 -2.546 0.003 0.005 -0.009
H18 -0.469 -0.876 -1.593 -0.006 -0.005 -0.004
H19 2.012 0.583 -0.585 -0.001 0.004 -0.001
H20 1.897 -1.137 -0.944 0.006 0.000 0.005

CC[C@H](F)CC(C)(C)C:

Energy above the relaxed shape: 0.524 eV

atom x y z Fx Fy Fz
C1 0.847 -3.078 1.827 -0.865 0.680 -1.028
C2 1.277 -1.949 0.857 -1.015 -1.257 -0.012
C3 0.161 -0.996 0.517 -1.099 -1.701 1.116
F4 -0.916 -1.785 -0.033 0.816 0.700 0.068
C5 0.569 0.074 -0.383 -1.041 1.032 -3.441
C6 -0.441 1.266 -0.686 1.445 -1.346 1.561
C7 -1.708 0.737 -1.282 -1.964 1.192 0.475
C8 0.238 2.213 -1.629 0.345 1.394 -0.535
C9 -0.671 1.977 0.643 -4.308 0.288 -0.886
H10 0.011 -3.653 1.411 0.227 0.216 0.006
H11 1.651 -3.758 1.980 0.678 -0.447 0.317
H12 0.503 -2.665 2.766 0.096 0.063 0.293
H13 1.646 -2.391 -0.069 0.181 0.076 -0.011
H14 2.037 -1.374 1.318 1.004 0.541 0.335
H15 -0.253 -0.633 1.457 -0.074 0.247 0.008
H16 1.480 0.517 -0.085 1.046 0.411 0.785
H17 0.813 -0.350 -1.399 -0.219 -0.002 0.882
H18 -1.554 0.192 -2.183 0.357 -0.505 -0.717
H19 -2.336 1.629 -1.563 0.345 -0.795 0.243
H20 -2.323 0.099 -0.614 0.573 0.442 -0.254
H21 -0.399 3.116 -1.834 0.389 -0.896 0.072
H22 0.506 1.744 -2.581 -0.156 0.052 0.088
H23 1.169 2.620 -1.195 -0.269 -0.266 -0.091
H24 -1.256 1.324 1.337 0.631 0.448 -0.378
H25 -1.392 2.856 0.439 1.070 -1.092 0.366
H26 0.162 2.367 1.119 1.807 0.525 0.736